A distorted molecule: computed positions (pm) and forces (nN, ±0.014); atoms in the order of the SMILES, hydrogens last

C#CC/C=C/C(=C)c1cccs1

Energy above the relaxed shape: 67 zJ

22
positions, forces
C -209.2 -39.2 -406.1 -3.328 -6.630 -6.543
C -173.7 42.8 -332.0 2.844 5.456 5.945
C -124.7 138.3 -232.3 -1.154 1.394 -1.134
C -64.5 83.4 -109.5 1.424 -4.421 0.272
C -41.4 -50.9 -89.0 -1.694 3.615 -0.326
C 14.6 -105.6 33.1 0.031 -1.071 -0.556
C 4.9 -238.1 54.5 0.891 0.351 1.964
C 83.2 -21.6 130.8 -0.408 0.136 1.674
C 63.3 -21.3 268.5 2.371 0.633 -1.840
C 159.4 62.7 334.4 -3.355 -1.118 2.861
C 238.1 128.8 252.4 3.164 2.114 -3.678
S 209.9 86.2 83.9 0.050 0.261 1.760
H -247.7 -110.6 -478.9 0.678 1.023 1.138
H -53.8 205.2 -281.8 0.209 -0.028 0.040
H -207.3 205.4 -204.1 0.120 -0.283 -0.107
H -26.9 152.7 -37.5 0.031 0.760 0.494
H -84.0 -120.1 -160.7 0.382 -0.162 -0.019
H 48.7 -285.1 141.8 0.067 0.350 0.027
H -49.3 -303.5 -7.3 -0.906 -0.750 -1.555
H -5.7 -82.7 320.6 -0.961 -0.598 0.211
H 156.9 83.3 441.4 0.156 -0.419 -0.439
H 315.3 202.5 276.1 -0.614 -0.612 -0.189